## Molecules in contact, calculated (gas phase, best geometry found, against the relaxed molecules far apart, machine-learned potential, ±0.004 eV)

pair: interaction energy (eV); closest contact
- CC(O)(O)Br with water, O: -0.496; H···O 2.00 Å
- chlorobenzene, Clc1ccccc1 with naphthalene, c1ccc2ccccc2c1: -0.255; H···C 3.31 Å
- NC[C@@H]1CC1=O with acetamide, CC(N)=O: -0.301; N···H 2.08 Å
- C/N=N/CO with acetone, CC(C)=O: -0.222; H···O 2.43 Å
- CS/C=C/O with methanethiol, CS: -0.252; H···S 2.37 Å
- Brn1cccc1 with 2-pyridone, O=c1cccc[nH]1: -0.340; C···H 2.40 Å
- CO[SiH2]S with pyrrole, c1cc[nH]c1: -0.230; O···H 2.16 Å
- OC/C=C/C[SiH3] with fluoroform, FC(F)F: -0.198; O···H 2.29 Å